Conformers of CO/C(CC(C)(C)C)=N/CCl, calculated (isolated molecules, atoms numbered as in the SMILES, hydrogens last, ±0.004 eV)

conformer,shape,ΔE (eV)
1,C1-O2-C3-C4 180°; O2-C3-C4-C5 -79°; C3-C4-C5-C6 -61°; C3-N9-C10-Cl11 82°,0.000
2,C1-O2-C3-C4 180°; O2-C3-C4-C5 -56°; C3-C4-C5-C6 80°; C3-N9-C10-Cl11 -80°,0.030
3,C1-O2-C3-C4 179°; O2-C3-C4-C5 -80°; C3-C4-C5-C6 61°; C3-N9-C10-Cl11 177°,0.079